## Calculated conformers of O=Cc1sc(N[C@H]2NC[C@H]3CCS[C@@H]32)cc1C(=O)[C@H]1CCCN1 (isolated molecules, atoms numbered as in the SMILES, hydrogens last, ±0.4 kJ/mol)

| conformer | shape | ΔE (kJ/mol) |
| --- | --- | --- |
| 1 | O1-C2-C3-S4 3°; S4-C5-N6-C7 166°; C5-N6-C7-N8 -180°; C15-C16-C17-O18 -159°; C16-C17-C19-C20 166° | 0.0 |
| 2 | O1-C2-C3-S4 1°; S4-C5-N6-C7 -139°; C5-N6-C7-N8 -66°; C15-C16-C17-O18 -169°; C16-C17-C19-C20 70°; hydrogen bond N23-H···O18 2.11 Å | 1.3 |
| 3 | O1-C2-C3-S4 3°; S4-C5-N6-C7 -175°; C5-N6-C7-N8 166°; C15-C16-C17-O18 -161°; C16-C17-C19-C20 70°; hydrogen bond N23-H···O18 2.12 Å | 4.4 |
| 4 | O1-C2-C3-S4 3°; S4-C5-N6-C7 19°; C5-N6-C7-N8 69°; C15-C16-C17-O18 -162°; C16-C17-C19-C20 63° | 7.0 |
| 5 | O1-C2-C3-S4 2°; S4-C5-N6-C7 -24°; C5-N6-C7-N8 174°; C15-C16-C17-O18 -156°; C16-C17-C19-C20 159° | 8.8 |